**Tautomers (calculated, gas phase, 298.15 K, ±0.7 kcal/mol)**

tautomer A: tautomer B, ΔH (A to B) (kcal/mol), ΔG (A to B) (kcal/mol), B at equilibrium (%)
COCc1cccc(C=CNC(C)=O)c1: C=C(O)NC=Cc1cccc(COC)c1, 24.6, 25.3, <1
COCc1cccc(C=CNC(C)=O)c1: COCc1cccc(CC=NC(C)=O)c1, 9.9, 10.1, <1
COCc1cccc(C=CNC(C)=O)c1: COCc1cccc(C=CN=C(C)O)c1, 12.0, 11.9, <1
COCc1cccc(C=CNC(C)=O)c1: C=C(O)N=CCc1cccc(COC)c1, 24.8, 25.8, <1
COCCC(=O)C(O)c1ccco1: COCCC(O)=C(O)c1ccco1, 3.1, 3.6, <1
COCCC(=O)C(O)c1ccco1: COCC=C(O)C(O)c1ccco1, 10.7, 10.3, <1
COCCC(=O)C(O)c1ccco1: COCCC(O)C(=O)c1ccco1, -3.8, -3.6, >99